Reaction energies, calculated (gas phase, 298.15 K, ±0.5 to 1.1 kcal/mol):

reaction                                                                                             type                                                                reaction enthalpy (kcal/mol)  Gibbs energy of reaction (kcal/mol)
CS(=O)C1CCCNCC1 + O = CSC1CCCNCC1 + OO                                                               reverse of the oxidation of the sulfur atom with hydrogen peroxide  54.0                          51.9
CSC1CCNCC(Cl)C1 + Cl = CSC1CCCNCC1 + ClCl                                                            reverse of the chlorination of a saturated carbon                   33.3                          32.5
CSC1CCNCCC1Cl + Cl = CSC1CCCNCC1 + ClCl                                                              reverse of the chlorination of a saturated carbon                   30.7                          29.7
CC(=O)O + Oc1ccc(CF)cc1 = CC(=O)Oc1ccc(CF)cc1 + O                                                    reverse of the hydrolysis of the C(=O)-O bond                       2.0                           3.2
CC(=O)Oc1ccc(CF)c([N+](=O)[O-])c1 + O = CC(=O)Oc1ccc(CF)cc1 + O[N+](=O)[O-]                          reverse of the nitration of the aromatic ring with nitric acid      28.7                          26.4
O=C(CCl)Oc1ccc(CF)cc1 + Cl = CC(=O)Oc1ccc(CF)cc1 + ClCl                                              reverse of the chlorination of a saturated carbon                   22.7                          21.7
CC(=O)Oc1ccc(C(F)Cl)cc1 + Cl = CC(=O)Oc1ccc(CF)cc1 + ClCl                                            reverse of the chlorination of a saturated carbon                   30.7                          29.7
C=NO + Cc1nnoc1CCC12CCCCC1NCCC2 = ON=Cc1nnoc1CCC12CCCCC1NCCC2 + C                                    reverse of the exchange of groups with methane                      -9.7                          -6.8
ONCc1nnoc1CCC12CCCCC1NCCC2 = ON=Cc1nnoc1CCC12CCCCC1NCCC2 + [H][H]                                    reverse of the hydrogenation of the C=N bond                        10.8                          1.9
ON=Cc1nnoc1CCC12CCCCC1NC(Cl)CC2 + Cl = ON=Cc1nnoc1CCC12CCCCC1NCCC2 + ClCl                            reverse of the chlorination of a saturated carbon                   26.3                          24.8
CC12CCCCC1NCCC2 + CCc1onnc1C=NO = ON=Cc1nnoc1CCC12CCCCC1NCCC2 + C                                    reverse of the exchange of groups with methane                      -3.1                          0.5
CC(=O)O + CCCC(=O)N(C)CO = CCCC(=O)N(C)COC(C)=O + O                                                  reverse of the hydrolysis of the C(=O)-O bond                       -1.0                          0.1
CCCC(=O)O + CNCOC(C)=O = CCCC(=O)N(C)COC(C)=O + O                                                    reverse of the hydrolysis of the C(=O)-N bond                       -1.6                          -0.1
CC(=O)OCN(C)C=O + CCCC = CCCC(=O)N(C)COC(C)=O + C                                                    reverse of the exchange of groups with methane                      -6.0                          -4.0
CCCC(=O)N(C)C(Cl)OC(C)=O + Cl = CCCC(=O)N(C)COC(C)=O + ClCl                                          reverse of the chlorination of a saturated carbon                   29.1                          28.4
COC1(Cl)CN(C(F)F)CC(C)C1OC(F)(F)F + FC(F)F = COC1(Cl)CN(C(F)F)CC(C(F)(F)F)C1OC(F)(F)F + C            reverse of the exchange of groups with methane                      -5.4                          -3.3
COC1=CN(C(F)F)CC(C(F)(F)F)C1OC(F)(F)F + Cl = COC1(Cl)CN(C(F)F)CC(C(F)(F)F)C1OC(F)(F)F                reverse of the loss of hydrogen chloride                            -13.3                         -1.2
COC1(Cl)CN(C(F)(F)Cl)CC(C(F)(F)F)C1OC(F)(F)F + Cl = COC1(Cl)CN(C(F)F)CC(C(F)(F)F)C1OC(F)(F)F + ClCl  reverse of the chlorination of a saturated carbon                   27.6                          26.4
COC1(O)CN(C(F)F)CC(C(F)(F)F)C1OC(F)(F)F + Cl = COC1(Cl)CN(C(F)F)CC(C(F)(F)F)C1OC(F)(F)F + O          reverse of the exchange of chlorine for hydroxyl                    -0.9                          -1.1
CN(COC(F)(F)F)C1C(Cl)CCC2COCCC21B(O)O + Cl = CN(COC(F)(F)F)C1CCCC2COCCC21B(O)O + ClCl                reverse of the chlorination of a saturated carbon                   31.7                          31.1
CN(COC(F)(F)F)C1CCCC2COC(Cl)CC21B(O)O + Cl = CN(COC(F)(F)F)C1CCCC2COCCC21B(O)O + ClCl                reverse of the chlorination of a saturated carbon                   31.0                          30.9
C=CCSC(Br)C(Br)c1ccccc1 = C=CCSC=Cc1ccccc1 + BrBr                                                    reverse of the addition of bromine to the C=C bond                  22.9                          10.6
OCCCSC=Cc1ccccc1 = C=CCSC=Cc1ccccc1 + O                                                              reverse of the addition of water to the C=C bond                    9.1                           -2.6
C=CCSC=Cc1ccc(Cl)cc1 + Cl = C=CCSC=Cc1ccccc1 + ClCl                                                  reverse of the chlorination of the aromatic ring                    29.5                          28.9
C=CCS(=O)C=Cc1ccccc1 + O = C=CCSC=Cc1ccccc1 + OO                                                     reverse of the oxidation of the sulfur atom with hydrogen peroxide  50.2                          48.6
NC(C(=O)NCF)c1ccnc([N+](=O)[O-])c1 + O = NC(C(=O)NCF)c1ccncc1 + O[N+](=O)[O-]                        reverse of the nitration of the aromatic ring with nitric acid      28.8                          27.1
CC(N)c1ccncc1 + O=CNCF = NC(C(=O)NCF)c1ccncc1 + C                                                    reverse of the exchange of groups with methane                      -9.3                          -6.7
NC(Cl)(C(=O)NCF)c1ccncc1 + Cl = NC(C(=O)NCF)c1ccncc1 + ClCl                                          reverse of the chlorination of a saturated carbon                   30.4                          29.6
CC(=O)NCF + NCc1ccncc1 = NC(C(=O)NCF)c1ccncc1 + C                                                    reverse of the exchange of groups with methane                      -6.1                          -2.3
NCC(=O)O + NCF = NCC(=O)NCF + O                                                                      reverse of the hydrolysis of the C(=O)-N bond                       -2.6                          -1.2
CCN + O=CNCF = NCC(=O)NCF + C                                                                        reverse of the exchange of groups with methane                      -11.2                         -9.2
NC(Cl)C(=O)NCF + Cl = NCC(=O)NCF + ClCl                                                              reverse of the chlorination of a saturated carbon                   30.2                          29.7
CC(=O)NCF + CN = NCC(=O)NCF + C                                                                      reverse of the exchange of groups with methane                      -6.4                          -3.7
O=C(C[N+](=O)[O-])OCS(=O)(=O)CCl + Cl = CS(=O)(=O)COC(=O)C[N+](=O)[O-] + ClCl                        reverse of the chlorination of a saturated carbon                   22.7                          21.8
CS(=O)(=O)COC(=O)CN + 2 O = CS(=O)(=O)COC(=O)C[N+](=O)[O-] + 3 [H][H]                                reverse of the reduction of the nitro group with hydrogen           110.0                         107.2
CS(=O)(=O)C(Cl)OC(=O)C[N+](=O)[O-] + Cl = CS(=O)(=O)COC(=O)C[N+](=O)[O-] + ClCl                      reverse of the chlorination of a saturated carbon                   24.7                          24.1
CC[N+](=O)[O-] + CS(=O)(=O)COC=O = CS(=O)(=O)COC(=O)C[N+](=O)[O-] + C                                reverse of the exchange of groups with methane                      -3.0                          -0.6